# Reaction thermochemistry, calculated (gas phase, 298.15 K, ±1.9 kJ/mol)

reaction,heat of reaction (kJ/mol),Gibbs energy of reaction (kJ/mol)
CSC(C)Br + ClCl (chlorine) ⇌ CC(Br)SCCl + Cl (hydrogen chloride),-113.6,-110.3
CSC(C)Br + C (methane) ⇌ CC (ethane) + CSCBr,23.8,19.7